**Geometry, computed (isolated molecules, Å, at the energy minimum)**

26
C8H14N2O2
H 1.0484 0.3981 -2.4580
H -0.1071 1.0365 2.2914
C -1.2279 1.9001 0.9932
H -1.2610 -0.2030 0.6710
H -1.1681 -0.2012 -3.1297
C -0.9777 0.6946 0.1139
O -0.6193 1.8683 2.1885
H 1.2767 -2.2069 1.4888
C -1.7192 0.7288 -1.2206
H -1.3151 -1.3177 -1.7782
H 2.3639 -0.2781 0.5141
H -1.6125 1.7230 -1.6559
C 1.2528 -1.3366 -1.0818
C -0.9847 -0.3160 -2.0627
H 1.0060 1.5329 -0.2500
O -1.8992 2.8429 0.6662
H 0.2435 -1.0327 3.2629
H 1.7473 -0.4788 2.9133
N 0.7965 -0.5597 2.5599
N 0.7478 -1.3490 1.3642
H 2.2094 -1.5739 -1.5407
H -2.7842 0.5318 -1.1141
C 0.5007 0.5695 -0.2950
H 0.6469 -2.2412 -1.0275
C 1.3445 -0.6039 0.2728
C 0.4916 -0.1278 -1.6860

Structure: NN[C@H]1C[C@H]2CC[C@H](C(=O)O)[C@H]21

34
C14H20
H 2.8541 0.8806 -3.6658
H -3.0668 1.2965 0.6386
H 2.9634 -0.8490 -4.0409
H -0.9134 2.4997 0.0190
H 0.2733 -3.4484 -0.7797
H 3.6013 -1.1075 -1.6195
H 0.4494 -0.7955 -3.9940
H 2.6451 0.3369 -1.2313
C 1.3637 -1.2683 -1.9708
C -1.2149 -1.3765 1.4530
C 0.0795 -0.1342 -0.1279
C 1.0172 -0.3569 -3.1761
H 1.5346 -2.2837 -2.3336
C -0.5875 2.3901 1.0538
C 0.4616 -1.3142 -0.7767
H -1.0133 1.9928 3.6856
C -0.0117 -2.5268 -0.2887
H -3.1849 0.4163 2.1625
C 2.7228 -0.5265 -1.8920
H 0.5146 0.5488 -2.8365
H -1.8648 -1.4213 2.3164
C -0.8482 -2.5558 0.8239
H -0.9195 3.2713 1.6034
C -0.7554 -0.1383 0.9860
H 0.4503 0.8056 -0.5126
C -0.7080 1.0872 3.1589
H -3.0221 2.1731 2.1749
C -1.1791 1.1407 1.7014
H 0.3784 1.0092 3.2093
C -2.7066 1.2603 1.6671
C 2.5293 -0.1127 -3.3663
H 0.5026 2.3757 1.0740
H -1.1317 0.2322 3.6840
H -1.2133 -3.5013 1.2007

Structure: CC(C)(C)c1cccc(C2CCC2)c1

16
C9H4N2O
C -2.1031 -2.1829 -0.4767
H -0.7873 2.0673 -1.6107
H 2.5729 0.7572 1.5314
C 1.3752 2.2466 -0.1006
H -2.3197 0.1258 -1.7833
C 0.7481 -0.0385 0.5767
N -2.8223 -3.0857 -0.5644
C 0.4986 1.1117 -0.1815
H 0.0886 -2.0070 1.0656
O 2.1476 -1.1096 2.1563
C -0.6068 1.1733 -1.0333
C -1.2140 -1.0612 -0.3731
N 2.0783 3.1651 -0.0462
C -1.4618 0.0895 -1.1290
C -0.1142 -1.1244 0.4763
C 1.9199 -0.1273 1.4924

Structure: N#Cc1ccc(C#N)c(C=O)c1

28
C9H15NO2S
H 2.6881 -3.4659 -1.1359
C 0.2671 0.7624 -0.9929
H -3.6114 0.8746 1.9162
H 2.3983 1.4456 -0.8482
N -1.9436 0.3191 0.7929
C -0.0913 -0.6320 -0.4704
H -2.3042 2.3730 0.7084
H -2.1882 0.4785 2.9010
C -1.4625 1.6841 0.6356
H -0.7677 -1.0868 -1.1962
C 1.4358 1.5291 -0.3519
H 1.5486 1.3391 0.7144
O 1.7058 -1.8344 0.6074
O 1.6129 -1.7605 -1.6340
H 3.0495 -2.6854 -2.7018
C -2.7521 0.2110 1.9946
C 2.8266 -2.5207 -1.6542
H -3.1121 -0.8106 2.1027
C 1.1550 -1.4763 -0.4030
C -0.7985 -0.5775 0.8741
H 3.6273 -1.9655 -1.1723
H -0.7582 1.9414 1.4440
H 0.4489 0.7134 -2.0651
H -1.1476 -1.5755 1.1388
H -1.5070 2.0100 -1.5058
C -0.7792 1.8542 -0.7138
S 0.5574 3.1166 -0.6473
H -0.0978 -0.2612 1.6623

Structure: COC(=O)[C@H]1CN(C)C[C@H]2SC[C@H]21

19
C7H8O4
C 0.0975 0.6210 -1.2956
O 0.4597 0.3818 1.7282
C 0.3643 -0.6665 -0.7257
C -0.7967 -1.4611 2.6286
C -0.7920 1.7060 -0.7773
C 1.2727 -1.2923 -1.5090
H -0.8336 -0.8857 3.5458
H -0.2267 -2.3746 2.7893
O -0.2552 -1.2617 0.3567
C 0.8886 0.6630 -2.3973
H -1.6423 1.2594 -0.2516
H -1.7962 -1.7454 2.3104
H -1.1895 2.2810 -1.6107
O -0.1138 2.6309 0.0507
O 1.6044 -0.4812 -2.5453
H 1.0503 1.4212 -3.1412
C -0.1268 -0.6538 1.5627
H 1.7347 -2.2601 -1.4715
H 0.3004 2.1181 0.7529

Structure: CC(=O)Oc1cocc1CO

31
C10H19NO
N -0.2276 -1.6882 -0.2596
C -1.6976 1.2765 -0.3920
H -2.2138 -1.3267 0.2662
C -1.2211 -1.0729 0.6322
C -1.0716 0.4528 0.7521
H 3.7815 -1.0804 -1.0979
H -1.1367 -1.4873 1.6491
H 1.2450 0.3095 -0.8283
H -3.6646 1.7070 -1.1788
H -0.9262 0.1272 -2.0641
C 3.2983 -1.2685 -0.1406
H -0.0233 1.6103 -1.7506
H -1.6651 0.7217 1.6324
H -3.3445 -0.0092 -0.9965
H 0.5881 0.6117 2.1287
H -0.3845 -2.6887 -0.2908
H -3.6949 0.9756 0.4271
H 3.9754 -1.8513 0.4844
C 2.8514 0.0369 0.5512
C 1.0669 -1.4208 0.3066
H 3.0026 -0.0246 1.6302
C -3.1857 0.9671 -0.5377
C -1.0181 1.1674 -1.7550
H -1.6067 1.7027 -2.5013
H -1.6167 2.3198 -0.0672
H 0.5210 1.9171 0.9558
C 1.3662 0.0554 0.2240
H 3.3928 0.9041 0.1791
H 1.1099 -1.7440 1.3680
C 0.3882 0.8395 1.0767
O 2.1115 -2.0397 -0.4034

Structure: CC(C)[C@H]1CN[C@H]2OCC[C@@H]2C1